## Deprotonation enthalpies of C#CCC=CN=[N+]=[N-] (calculated, isolated molecules, 298.15 K, from a machine-learned potential, ±0.5 kcal/mol)

ion formed: atom, deprotonation enthalpy (kcal/mol)
[C-]#CCC=CN=[N+]=[N-]: C, 373.0